Geometry of c1cc(CN[C@@H]2CC[C@@H]3CCC[C@H]3C2)ccn1, C15H22N2 (calculated, isolated molecules, Å, at the energy minimum)

Rotational constants (GHz): 0.708, 0.358, 0.275

39
c1cc(CN[C@@H]2CC[C@@H]3CCC[C@H]3C2)ccn1
C -1.130 1.956 1.359
H -0.958 0.229 -2.475
N -1.901 3.765 -0.655
H 2.851 -2.537 0.326
H 1.137 0.149 -3.602
C -0.713 1.014 2.463
C -0.114 -1.213 1.613
H -0.823 -1.635 2.343
H -1.602 0.480 2.826
H 0.705 -3.170 1.352
H 0.858 2.307 0.627
C -2.794 3.197 0.156
H 2.504 -0.827 0.568
H 0.732 -1.516 -3.947
H -3.241 1.865 1.779
C -0.391 -0.678 -2.266
C 2.011 -1.271 -2.184
C 0.133 -0.730 -0.836
C 1.085 -2.157 1.512
H 0.834 -2.721 -1.128
H 2.661 -0.432 -1.924
C -0.839 -1.100 0.267
H -0.350 1.622 3.294
C 0.884 -0.803 -3.139
N 0.352 0.098 2.075
C -0.190 2.549 0.522
C 2.046 -1.800 0.375
H 0.096 3.901 -1.121
H 0.579 0.239 -0.593
H -1.056 -1.528 -2.439
C -0.620 3.433 -0.457
C -2.463 2.298 1.164
H -1.658 -0.382 0.335
H 0.965 -0.047 2.865
H 2.639 -2.046 -2.623
H -3.829 3.468 -0.012
C 1.276 -1.734 -0.930
H -1.289 -2.072 0.041
H 1.613 -2.171 2.470